# Computed conformers (isolated molecules, atoms numbered as in the SMILES, hydrogens last, ±0.4 kJ/mol)

## NC(=O)[C@H]1CCC(=O)[C@@H](C(=O)O)C1

| conformer | shape | ΔE (kJ/mol) |
| --- | --- | --- |
| 1 | H14-N1-C2-O3 -7°; N1-C2-C4-C5 138°; C7-C9-C10-O11 -176°; C9-C10-O12-H22 -1°; hydrogen bond O12-H···O8 1.71 Å | 0.00 |
| 2 | H14-N1-C2-O3 -15°; N1-C2-C4-C5 146°; C7-C9-C10-O11 147°; C9-C10-O12-H22 13°; hydrogen bond O12-H···O8 1.75 Å | 1.64 |
| 3 | H14-N1-C2-O3 178°; N1-C2-C4-C5 -133°; C7-C9-C10-O11 177°; C9-C10-O12-H22 2°; hydrogen bond O12-H···O8 1.70 Å | 2.44 |
| 4 | H14-N1-C2-O3 -2°; N1-C2-C4-C5 134°; C7-C9-C10-O11 98°; C9-C10-O12-H22 176° | 4.18 |

## NC(=O)[C@H]1CCC(=O)[C@H](C2CC2)C1

| conformer | shape | ΔE (kJ/mol) |
| --- | --- | --- |
| 1 | H14-N1-C2-O3 7°; N1-C2-C4-C5 175°; C7-C9-C10-C11 158° | 0.00 |
| 2 | H14-N1-C2-O3 -8°; N1-C2-C4-C5 64°; C7-C9-C10-C11 158° | 0.48 |
| 3 | H14-N1-C2-O3 -180°; N1-C2-C4-C5 126°; C7-C9-C10-C11 148° | 2.38 |
| 4 | H14-N1-C2-O3 8°; N1-C2-C4-C5 177°; C7-C9-C10-C11 -175° | 7.38 |